Computed geometry and vibrations (gas phase, Å, at the energy minimum)

FC(F)(F)OCc1c[nH]cn1, C5H5F3N2O

16
FC(F)(F)OCc1c[nH]cn1 C5H5F3N2O
C 0.7418 0.0854 -0.1805
C -0.1724 0.2659 0.9757
F -3.5894 -0.3787 0.9183
N 1.6644 -0.3365 -2.1011
H 0.1285 -0.3682 1.8088
O -1.4873 -0.1098 0.5344
H -0.4549 -0.6827 -1.9000
C 0.4590 -0.3618 -1.4385
F -2.5829 1.2395 1.9245
N 2.0777 0.3834 -0.0541
H -0.1795 1.3045 1.3042
F -2.2142 -0.7850 2.5269
H 3.6334 0.2341 -1.4965
C 2.5983 0.1175 -1.2279
H 1.8211 -0.5995 -3.0558
C -2.4434 -0.0083 1.4616

Harmonic vibrations (cm^-1): 14, 45, 103, 124, 218, 252, 335, 438, 471, 526, 624, 629, 646, 659, 680, 764, 766, 841, 903, 949, 992, 1052, 1086, 1106, 1139, 1193, 1244, 1265, 1270, 1280, 1324, 1354, 1443, 1477, 1524, 1532, 1629, 3064, 3115, 3268, 3298, 3683
Zero-point energy: 69.1 kcal/mol
Entropy at 298.15 K (vibrations below 60 cm^-1 counted as 60): 407.8 J/(mol K)
Rotational constants (GHz): 3.264, 0.510, 0.479

FC(F)(F)OCc1cc[nH]c1, C6H6F3NO

17
FC(F)(F)OCc1cc[nH]c1 C6H6F3NO
H -1.1100 -1.6522 1.1984
H -0.3529 1.9920 3.1161
F 0.2960 -1.9137 -2.9279
O 1.0256 -0.6996 -1.2081
C 1.2535 -1.0997 -2.4589
C -0.8381 -0.6271 1.3809
H 0.2130 2.4420 0.7170
C -0.1863 0.0816 -1.0322
N -0.4319 1.2969 2.3995
H -0.0717 1.0208 -1.5704
C -0.3821 0.3152 0.4158
H -1.1365 -0.3428 3.5707
C -0.1393 1.4931 1.0809
F 1.3330 -0.0788 -3.3257
F 2.3999 -1.7565 -2.4909
C -0.8563 0.0085 2.5946
H -1.0159 -0.4796 -1.4599

Harmonic vibrations (cm^-1): 24, 36, 89, 124, 205, 306, 324, 439, 453, 496, 602, 625, 642, 651, 660, 715, 758, 802, 866, 900, 906, 975, 1002, 1049, 1084, 1094, 1160, 1180, 1254, 1259, 1308, 1312, 1326, 1436, 1440, 1476, 1521, 1536, 1625, 3068, 3123, 3252, 3265, 3278, 3696
Zero-point energy: 76.3 kcal/mol
Entropy at 298.15 K (vibrations below 60 cm^-1 counted as 60): 410.9 J/(mol K)
Rotational constants (GHz): 3.116, 0.499, 0.479

FC(F)(F)OCc1cncnc1, C6H5F3N2O

17
FC(F)(F)OCc1cncnc1 C6H5F3N2O
F -1.1169 -3.1367 -1.1340
F 1.0001 -3.4154 -1.4267
C -0.6103 1.4802 -0.7429
C -0.5731 -0.8203 0.2795
C 0.0969 -2.8706 -0.6367
H 0.9254 4.1891 0.1103
N 1.1166 2.4191 1.1391
N -0.2340 2.7565 -0.8018
F 0.1588 -3.4728 0.5569
H -1.3031 1.1401 -1.5042
O 0.3414 -1.5553 -0.5596
C -0.1548 0.6104 0.2399
H 1.1214 0.5338 1.9732
H -0.5218 -1.2152 1.2932
C 0.6143 3.1540 0.1472
H -1.5847 -0.9432 -0.1054
C 0.7240 1.1461 1.1719

Harmonic vibrations (cm^-1): 13, 23, 82, 116, 197, 246, 312, 405, 414, 440, 492, 606, 626, 626, 639, 711, 744, 855, 891, 949, 996, 999, 1022, 1063, 1075, 1135, 1192, 1197, 1221, 1257, 1279, 1285, 1314, 1384, 1431, 1458, 1475, 1527, 1612, 1644, 3065, 3122, 3163, 3164, 3197
Zero-point energy: 72.4 kcal/mol
Entropy at 298.15 K (vibrations below 60 cm^-1 counted as 60): 420.0 J/(mol K)
Rotational constants (GHz): 2.614, 0.426, 0.404

FC(F)(F)Oc1[nH]cc2c1CCCC2, C9H10F3NO

24
FC(F)(F)Oc1[nH]cc2c1CCCC2 C9H10F3NO
C -1.9436 -0.8451 0.7351
H -0.2495 2.6944 -0.2153
C 0.0907 -0.3111 -0.1046
C 0.4765 1.4434 -1.8050
F 3.0103 -2.8772 1.9604
C 1.1405 0.4636 -0.8369
H -1.2162 -2.5927 1.7109
H -2.9767 -0.9128 1.0252
H -1.0087 3.0165 -1.7675
H -2.3222 0.9910 -1.6537
C 0.1864 -1.4642 0.6233
F 2.5853 -0.7754 1.7827
H 1.8178 -0.2088 -1.3654
H -2.5315 1.8216 -0.1234
C 2.0427 -1.9836 1.8941
C -1.8029 1.2942 -0.7403
C -1.2794 0.0831 -0.0291
H 0.0600 0.8947 -2.6543
H 1.2250 2.1296 -2.2020
O 1.2633 -2.3015 0.8352
H 1.7496 1.0245 -0.1233
N -1.0350 -1.7964 1.1297
F 1.3633 -2.0079 3.0417
C -0.6457 2.2201 -1.1175

Harmonic vibrations (cm^-1): 28, 65, 75, 113, 160, 207, 289, 302, 340, 354, 411, 418, 445, 475, 530, 545, 624, 638, 648, 654, 697, 715, 742, 809, 832, 869, 916, 927, 942, 977, 1076, 1087, 1103, 1110, 1163, 1182, 1205, 1223, 1247, 1259, 1277, 1295, 1303, 1337, 1366, 1372, 1378, 1389, 1433, 1488, 1492, 1495, 1506, 1512, 1575, 1660, 3020, 3024, 3029, 3031, 3074, 3076, 3086, 3088, 3266, 3690
Zero-point energy: 116.7 kcal/mol
Entropy at 298.15 K (vibrations below 60 cm^-1 counted as 60): 451.9 J/(mol K)
Rotational constants (GHz): 1.398, 0.451, 0.377

FC(F)(F)Oc1[nH]nc2ccccc12, C8H5F3N2O

19
FC(F)(F)Oc1[nH]nc2ccccc12 C8H5F3N2O
C 0.5053 -1.0182 0.6274
C -1.9588 2.0748 -0.4913
O 1.1330 -2.1531 0.1839
C -1.5414 1.8820 0.7959
C -0.6934 0.7760 1.0527
H -1.9274 1.4070 -2.5514
F 2.7956 -3.1389 -0.7709
C -0.2963 -0.0871 -0.0108
F 3.2116 -1.3848 0.4072
N 0.5376 -0.6912 1.9313
H -0.4396 -0.5179 -2.1432
N -0.1823 0.3974 2.2384
H -1.8394 2.5382 1.6002
H -2.6070 2.9085 -0.7214
F 2.2406 -1.1897 -1.4946
C -1.5636 1.2053 -1.5541
C 2.3389 -1.9572 -0.4169
C -0.7417 0.1352 -1.3379
H 1.0284 -1.1862 2.6557

Harmonic vibrations (cm^-1): 26, 61, 79, 183, 215, 221, 351, 367, 434, 438, 510, 529, 572, 575, 601, 625, 638, 655, 706, 755, 772, 778, 805, 856, 908, 926, 968, 994, 1007, 1112, 1154, 1174, 1187, 1234, 1244, 1277, 1309, 1313, 1374, 1419, 1436, 1483, 1543, 1568, 1606, 1689, 3187, 3198, 3211, 3215, 3655
Zero-point energy: 80.3 kcal/mol
Entropy at 298.15 K (vibrations below 60 cm^-1 counted as 60): 428.6 J/(mol K)
Rotational constants (GHz): 1.524, 0.474, 0.392

FC(F)(F)Oc1c(Cl)ccc2nscc12, C8H3ClF3NOS

18
FC(F)(F)Oc1c(Cl)ccc2nscc12 C8H3ClF3NOS
H 0.2983 1.7682 -2.1532
S -0.0702 -0.3291 -3.3545
C 0.3786 0.3139 0.4631
H -0.1646 -3.4635 -0.4430
C 0.3901 -0.6516 1.4278
F 0.0429 3.5919 1.4481
N -0.1633 -1.7196 -2.5207
H 0.1940 -2.7413 1.9057
O 0.6523 1.6371 0.7782
C 0.1853 -2.0261 1.0968
C 0.1822 0.7030 -2.0507
Cl 0.6696 -0.2470 3.0744
C 0.1944 -0.0638 -0.8949
C -0.0036 -1.4443 -1.2202
F -1.0661 2.7015 -0.1648
C -0.4127 2.4509 0.9736
F -1.2954 1.9452 1.8246
C -0.0117 -2.4255 -0.1902

Harmonic vibrations (cm^-1): 31, 75, 78, 101, 190, 206, 216, 247, 333, 338, 375, 434, 474, 506, 529, 560, 568, 605, 629, 661, 703, 717, 751, 784, 810, 826, 871, 894, 903, 940, 980, 1081, 1141, 1203, 1210, 1220, 1256, 1302, 1308, 1350, 1402, 1468, 1536, 1565, 1660, 3209, 3225, 3261
Zero-point energy: 63.9 kcal/mol
Entropy at 298.15 K (vibrations below 60 cm^-1 counted as 60): 460.8 J/(mol K)
Rotational constants (GHz): 0.711, 0.413, 0.279